Interaction energies (calculated, isolated molecules, molecules kept rigid in the shapes that they have in contact, zero with the same shapes far apart, ±0.4 kJ/mol):

**N[C@@H]1CCC1=O and C, C···C**

distance (Å): interaction energy (kJ/mol)
3.27: -3.3
3.47: -7.0
3.67: -7.9
3.87: -7.4
4.07: -6.4
4.37: -4.8
4.67: -3.5
5.17: -1.9
5.67: -1.1
6.67: -0.4
7.67: -0.2
9.67: 0.0

**[OH3+] and c1ccc2ccccc2c1, H···C**

1.60: -91.8
1.80: -126.7
2.00: -135.1
2.20: -129.9
2.40: -118.4
2.70: -98.3
3.00: -79.6
3.50: -55.8
4.00: -39.7
5.00: -21.7
6.00: -12.5
8.00: -5.3

**C/C=C/C=C/N and c1ccsc1, C···S**

3.32: -6.9
3.52: -13.4
3.72: -14.8
3.92: -14.0
4.12: -12.3
4.42: -9.4
4.72: -7.0
5.22: -4.2
5.72: -2.5
6.72: -0.9
7.72: -0.4
9.72: -0.1

**CSSCO and Cl, O···Cl**

2.73: -7.9
2.93: -22.3
3.13: -25.5
3.33: -23.8
3.53: -20.5
3.83: -15.4
4.13: -11.2
4.63: -6.7
5.13: -4.2
6.13: -1.9
7.13: -1.0
9.13: -0.4

**CC(=S)OC[SiH3] and CC#N, S···C**

3.29: -24.7
3.49: -34.4
3.69: -36.7
3.89: -35.3
4.09: -32.3
4.39: -27.0
4.69: -22.1
5.19: -15.7
5.69: -11.3
6.69: -6.0
7.69: -3.5
9.69: -1.4

**[OH-] and COC, O···H**

1.65: -46.8
1.85: -60.1
2.05: -63.2
2.25: -61.2
2.45: -56.8
2.75: -48.6
3.05: -40.5
3.55: -29.4
4.05: -21.5
5.05: -12.6
6.05: -8.1
8.05: -3.9